Geometry of C[C@H]1C[C@@H](C)OCO[C@H](Cl)C1, C8H15ClO2, calculated (gas phase, Å, at the energy minimum)

Rotational constants (GHz): 1.250, 0.724, 0.499

26
C8H15ClO2
C 1.177 -2.521 0.094
C 0.587 -1.146 0.398
C 0.338 -0.384 -0.914
C 0.426 1.147 -0.895
C 0.662 1.688 -2.291
O -0.784 1.766 -0.435
C -0.799 2.102 0.913
O -0.580 0.982 1.743
C -1.444 -0.070 1.458
Cl -2.659 -0.255 2.778
C -0.646 -1.340 1.288
H 1.336 -3.091 1.010
H 0.503 -3.094 -0.544
H 2.133 -2.433 -0.421
H 1.321 -0.577 0.974
H -0.624 -0.666 -1.354
H 1.100 -0.716 -1.624
H 1.245 1.451 -0.233
H 0.695 2.775 -2.275
H 1.599 1.311 -2.697
H -0.150 1.379 -2.949
H 0.002 2.797 1.171
H -1.778 2.544 1.100
H -2.032 0.150 0.572
H -1.302 -2.104 0.864
H -0.327 -1.694 2.269